Proton affinities of CC(=O)C1CCO1 (calculated, gas phase, 298.15 K, machine-learned potential, ±0.4 kcal/mol):

ion formed,atom,proton affinity (kcal/mol)
CC(=[OH+])C1CCO1,O,203.5
CC(=O)C1CC[OH+]1,O,202.7